## Geometry, computed (gas phase, Å, at the energy minimum)

20
C9H6N2O3
H -2.149 1.085 -1.189
H 1.787 0.499 1.756
C 0.430 -0.455 0.408
C -0.678 -0.301 -0.426
C 0.846 -2.723 -1.686
N 0.978 -2.505 -2.814
O 1.977 -1.921 1.425
H 0.704 2.750 1.517
N -1.411 3.323 0.021
H 1.283 -3.813 0.049
O -2.410 3.393 -0.678
C -0.768 2.006 0.157
C 0.336 1.885 0.989
C -1.291 0.939 -0.554
C 1.109 -1.770 0.598
C 0.931 0.642 1.114
O -0.904 4.260 0.618
H -0.372 -3.197 -0.060
C 0.676 -2.964 -0.256
H -1.072 -1.134 -0.989

Structure: N#CCC(=O)c1ccc([N+](=O)[O-])cc1

11
C4H4BrNO
C 0.077 0.824 -0.531
C 0.463 0.709 -1.936
H 0.968 -1.071 0.073
O -0.617 0.553 2.164
H 0.799 1.454 -0.016
C -0.383 -0.442 1.568
C 0.009 -0.555 0.122
H -0.715 -1.201 -0.374
H -0.888 1.323 -0.467
N 0.769 0.590 -3.044
Br -0.482 -2.185 2.440

Structure: N#CCCC(=O)Br

24
C11H9NO3
O 1.302 -1.041 -2.531
O 2.469 -2.339 0.896
H 2.345 0.177 -0.691
N -4.070 3.110 1.374
H -1.713 2.490 -1.108
C 0.043 0.615 1.774
H 0.538 0.094 2.584
H -1.620 1.235 2.986
H 2.652 0.119 1.054
O -0.436 -2.450 -2.621
C 0.583 -2.194 -0.526
C -3.055 2.584 1.191
C 1.740 -1.609 0.265
C 1.925 -0.102 0.275
C -1.801 1.927 0.961
C -0.008 1.316 -0.526
C -1.165 1.253 2.006
H -0.361 -1.863 -0.087
C 0.634 0.637 0.509
H 0.618 -3.279 -0.444
C 0.557 -1.810 -1.980
H 0.442 1.337 -1.509
H -0.397 -2.168 -3.545
C -1.219 1.961 -0.306

Structure: N#Cc1ccc(CC(=O)CC(=O)O)cc1

20
C9H6N2O3
O 2.770 -1.092 2.462
C -1.160 -0.778 -0.136
C 0.375 0.992 -0.700
N -3.756 3.258 0.361
C 0.109 -0.366 -0.543
C -2.920 2.479 0.172
C -1.888 1.512 -0.065
H -3.143 -0.164 0.414
C -0.619 1.932 -0.466
C -2.159 0.153 0.102
H 1.362 1.315 -0.998
O 1.489 -2.953 1.053
O 3.068 0.014 0.609
H 0.775 -2.262 -1.318
H -1.367 -1.832 -0.007
C 1.183 -1.403 -0.791
C 1.697 -1.920 0.521
H 2.004 -0.975 -1.359
H -0.419 2.986 -0.591
N 2.599 -0.895 1.280

Structure: N#Cc1ccc(CC(=O)[N+](=O)[O-])cc1

20
C9H8N2O
H -2.661 1.452 0.660
H -1.835 -2.658 -0.212
C 2.315 1.168 0.115
C -1.512 -1.628 -0.181
H 3.533 0.824 1.703
C -3.713 -0.997 0.683
N -4.783 -1.287 1.016
H -0.368 2.064 -0.056
H 3.139 -0.595 0.803
C 1.582 0.429 -0.991
C -1.975 0.694 0.310
C -0.696 1.034 -0.096
H 1.533 1.108 -1.840
H 0.446 -2.042 -0.937
O 2.164 2.359 0.301
C 0.189 0.053 -0.549
C -0.231 -1.275 -0.584
C -2.387 -0.641 0.268
H 2.127 -0.464 -1.296
N 3.133 0.403 0.884

Structure: N#Cc1ccc(CC(N)=O)cc1

16
C5H7NO3
O 1.388 0.950 -0.660
N 1.539 2.352 1.608
O 0.028 0.911 2.531
H 2.039 2.584 0.769
C 0.682 0.569 0.246
H 0.545 -1.359 -1.758
O -1.341 -0.455 -2.040
H -1.562 -2.526 -2.466
C -0.376 -1.133 -1.235
H 1.620 2.913 2.435
H -1.203 -0.348 0.581
H 0.172 -1.389 0.828
C -1.599 -1.809 -1.657
C 0.706 1.297 1.598
H -2.405 -1.935 -0.945
C -0.234 -0.621 0.164

Structure: NC(=O)C(=O)C[C@H]1CO1